# Conformers of CC(=O)Oc1nc(Cl)co1 (computed, gas phase, atoms numbered as in the SMILES, hydrogens last, from a machine-learned potential, ±0.1 kcal/mol)

conformer	shape	ΔE (kcal/mol)
1	C1-C2-O4-C5 178°; C2-O4-C5-N6 -99°	0.00
2	C1-C2-O4-C5 18°; C2-O4-C5-N6 42°	2.91
3	C1-C2-O4-C5 1°; C2-O4-C5-N6 -1°	3.61

14
CC(=O)Oc1nc(Cl)co1 conformer 1, 0.00 kcal/mol
C 2.754 -0.873 0.376
C 1.492 -0.079 0.402
O 1.310 1.003 0.865
O 0.475 -0.796 -0.219
C -0.726 -0.192 -0.220
N -1.704 -0.420 0.581
C -2.691 0.422 0.097
Cl -4.228 0.504 0.817
C -2.240 1.108 -0.973
O -0.945 0.704 -1.191
H 3.014 -1.109 -0.653
H 2.598 -1.812 0.903
H 3.546 -0.303 0.846
H -2.654 1.843 -1.634

14
CC(=O)Oc1nc(Cl)co1 conformer 2, 2.91 kcal/mol
C 1.744 1.104 0.445
C 0.587 1.560 1.276
O 0.625 2.342 2.168
O -0.681 1.058 0.939
C -0.821 -0.023 0.178
N -0.162 -1.131 0.199
C -0.809 -1.886 -0.767
Cl -0.311 -3.466 -1.143
C -1.831 -1.189 -1.303
O -1.840 0.043 -0.689
H 2.010 0.085 0.713
H 2.572 1.774 0.645
H 1.494 1.112 -0.614
H -2.579 -1.383 -2.045

14
CC(=O)Oc1nc(Cl)co1 conformer 3, 3.61 kcal/mol
C -0.970 -1.277 1.534
C -0.222 -2.037 0.490
O -0.105 -3.218 0.433
O 0.415 -1.324 -0.542
C 0.439 -0.001 -0.668
N -0.076 0.943 0.046
C 0.325 2.086 -0.629
Cl -0.105 3.634 -0.077
C 1.058 1.763 -1.710
O 1.137 0.388 -1.742
H -0.309 -0.587 2.050
H -1.753 -0.675 1.080
H -1.387 -2.004 2.221
H 1.553 2.309 -2.488